Computed isomers (gas phase, 298.15 K):

**C12H14F3NO2 (±0.8 kcal/mol)**

isomer	enthalpy above the lowest of these (kcal/mol)
CCOc1cc(N(C)C(C)=O)ccc1C(F)(F)F	14.4
CC(=O)Nc1cc(OC(F)(F)F)ccc1C(C)C	0.0
C#C[C@@]12CC[C@H](C)[C@]1(C(F)(F)F)CCN2C(=O)O	29.4
CC(C)(C)/C(=C/OC(F)(F)F)c1ccnc(O)c1	17.4

**C11H19ClN2O5S (±0.3 kcal/mol)**

isomer	enthalpy above the lowest of these (kcal/mol)
CC(=O)[C@@H]1[C@@H](NO)CC[C@@]2(Cl)NC[C@](O)(S(C)(=O)=O)[C@H]12	17.7
CC(=O)[C@@H]1[C@@H](NO)CC[C@@]2(Cl)NC[C@@](O)(S(C)(=O)=O)[C@@H]12	3.0
CC(=O)[C@@H]1[C@@H](NO)CC[C@]2(Cl)NC[C@](O)(S(C)(=O)=O)[C@@H]12	0.0
CC(=O)[C@@H]1[C@@H](NO)CC[C@]2(Cl)NC[C@](O)(S(C)(=O)=O)[C@H]12	5.6

**C6H10ClNO (±0.19 kcal/mol)**

isomer	enthalpy above the lowest of these (kcal/mol)
CC(=O)CC/N=C/CCl	0.0
CC(=O)CC/N=C\CCl	2.9

**C12H23NOS (±0.2 kcal/mol)**

isomer	enthalpy above the lowest of these (kcal/mol)
CC(C)[C@@H]1S[C@@H](C)C[C@H]2OC[C@@H](CN)[C@H]21	0.6
CC(C)[C@@H]1S[C@@H](C)C[C@@H]2OC[C@H](CN)[C@H]21	0.0
CC(C)[C@@H]1S[C@@H](C)C[C@@H]2OC[C@@H](CN)[C@@H]21	0.4
CC(C)[C@@H]1S[C@@H](C)C[C@@H]2OC[C@@H](CN)[C@H]21	2.8

**C7H9NO2 (±0.2 kcal/mol)**

isomer	enthalpy above the lowest of these (kcal/mol)
C=C/C=C(\C=O)C(=O)CN	1.0
C=C/C=C(/C=O)C(=O)CN	0.0

**C10H8F3NO2S (±0.3 kcal/mol)**

isomer	enthalpy above the lowest of these (kcal/mol)
O=C(CS)O/N=C\c1ccc(C(F)(F)F)cc1	2.3
O=C(CS)O/N=C/c1ccc(C(F)(F)F)cc1	0.0

**C3H6FO3P (±0.18 kcal/mol)**

isomer	enthalpy above the lowest of these (kcal/mol)
O=P(O)(O)/C=C\CF	1.9
O=P(O)(O)/C=C/CF	0.0

**C8H13NO (±0.5 kcal/mol)**

isomer	enthalpy above the lowest of these (kcal/mol)
C#CC/C(=N\CCC)OC	38.0
C=CCNC(=O)CC1CC1	8.9
C=CCC(=O)NCC1CC1	9.0
C#CCC/N=C(\CC)OC	35.8
C#CCCNC(=O)CCC	10.8
C#CCNC(=O)CC(C)C	13.1
C#CCC/C(=N\CC)OC	36.7
C=CC/C=N/C(=O)CCC	5.0
C#CCC(=O)NCC(C)C	9.8
C=C(C)CC(=O)/N=C/CC	1.2
C=C/C=N/C(=O)CC(C)C	0.0
C#CC[C@@H](C)CNC(C)=O	9.0